# Calculated geometry and vibrations (isolated molecules, Å, at the energy minimum)

## COc1ccc(S(=O)(=O)c2ncno2)cc1/C=N/O, C10H9N3O5S

28
COc1ccc(S(=O)(=O)c2ncno2)cc1/C=N/O C10H9N3O5S
H 1.939 -0.710 -0.041
C -0.963 0.118 -1.592
C -2.903 0.340 -2.934
O 0.027 1.265 3.679
O 1.550 2.956 1.897
C 0.497 -1.841 -2.040
H 2.409 -4.092 -2.215
H -3.356 -0.215 -3.748
S 1.782 1.567 1.674
N 1.496 -0.389 3.614
O -1.733 -0.382 -2.581
C 1.097 0.725 3.096
O 3.084 1.025 1.487
C 0.198 -0.620 -1.287
O 1.627 -3.651 -2.555
N -0.319 0.392 4.716
H -0.145 -2.134 -2.861
H -3.597 0.394 -2.095
H 0.583 -1.382 5.305
H -2.653 1.346 -3.272
C -1.267 1.290 -0.897
H -0.635 2.649 0.645
C 0.725 1.008 0.403
C -0.421 1.738 0.105
H -2.153 1.857 -1.133
C 1.039 -0.161 -0.279
C 0.578 -0.549 4.625
N 1.513 -2.545 -1.716

Vibrational wavenumbers, cm⁻¹: 16, 24, 35, 53, 85, 93, 121, 140, 155, 178, 219, 239, 267, 274, 310, 329, 340, 374, 381, 391, 429, 461, 489, 540, 560, 588, 635, 647, 648, 685, 737, 755, 814, 832, 904, 922, 942, 955, 964, 967, 976, 1001, 1004, 1067, 1112, 1159, 1171, 1182, 1193, 1214, 1218, 1231, 1287, 1288, 1299, 1307, 1345, 1422, 1438, 1458, 1475, 1483, 1510, 1516, 1530, 1586, 1619, 1640, 1676, 3035, 3110, 3170, 3170, 3210, 3214, 3233, 3276, 3835
Zero-point energy: 123.2 kcal/mol
Entropy at 298.15 K (vibrations below 60 cm^-1 counted as 60): 563.8 J/(mol K)
Rotational constants (GHz): 0.494, 0.214, 0.188

## COc1ccc(S(=O)(=O)c2ncno2)cc1/C=N\O, C10H9N3O5S

28
COc1ccc(S(=O)(=O)c2ncno2)cc1/C=N\O C10H9N3O5S
C 0.061 0.955 0.607
C 0.756 1.240 -0.565
O 2.547 1.792 1.515
H 0.414 1.332 1.552
H -2.512 -0.882 -0.647
H 1.168 0.959 -4.881
O 0.950 1.054 -2.891
C 1.969 2.065 -0.630
C -1.605 -0.294 -0.642
N 2.827 2.363 0.274
C -1.073 -1.643 2.577
H 2.216 2.494 -1.590
C -0.932 -0.012 -1.821
H 0.417 -0.488 -4.175
N -1.199 -2.836 2.094
O -3.270 -0.591 1.734
H -0.527 1.016 -4.350
C -1.106 0.198 0.555
H 3.293 2.083 2.044
C 0.459 0.600 -4.144
H -0.087 -4.574 2.746
N 0.364 -2.801 3.726
O -0.168 -1.521 3.545
C -0.279 -3.520 2.850
O -1.657 0.823 3.017
H -1.321 -0.383 -2.755
S -1.943 -0.174 2.040
C 0.238 0.747 -1.787

Vibrational wavenumbers, cm⁻¹: 10, 14, 33, 37, 87, 108, 130, 146, 177, 187, 224, 246, 269, 276, 306, 330, 357, 367, 407, 449, 458, 479, 524, 532, 570, 598, 640, 648, 682, 720, 736, 758, 831, 836, 905, 912, 918, 922, 949, 966, 967, 977, 1002, 1066, 1117, 1155, 1173, 1182, 1190, 1213, 1215, 1235, 1291, 1299, 1315, 1328, 1360, 1400, 1420, 1448, 1470, 1481, 1510, 1515, 1526, 1584, 1619, 1639, 1688, 3036, 3111, 3170, 3212, 3213, 3234, 3256, 3275, 3840
Zero-point energy: 123.6 kcal/mol
Entropy at 298.15 K (vibrations below 60 cm^-1 counted as 60): 556.0 J/(mol K)
Rotational constants (GHz): 0.515, 0.233, 0.203

## COc1ccc(S(C)(=O)=O)c2c1CCCC2, C12H16O3S

32
COc1ccc(S(C)(=O)=O)c2c1CCCC2 C12H16O3S
C 1.639 -0.234 -1.664
C -1.707 -1.802 -3.424
C -1.347 2.049 2.862
H 1.975 -0.138 1.829
H -1.367 -2.012 -4.433
C -0.759 -0.894 -1.452
C 2.883 0.025 -0.830
H 1.259 1.436 1.846
C -0.894 -0.142 1.198
H -2.910 -0.830 1.148
H -0.475 2.532 2.431
H 2.239 2.007 -0.326
C 0.322 0.043 0.505
H 3.499 1.390 0.733
S -1.112 0.295 2.896
O -0.599 -1.224 -2.757
H 3.712 0.300 -1.482
H 1.501 0.577 -2.385
H -1.476 2.351 3.899
C 0.385 -0.353 -0.832
H 1.751 -1.140 -2.259
C -2.004 -0.692 0.577
H 3.173 -0.890 -0.307
C 2.596 1.111 0.190
H -2.549 -1.111 -3.460
H -2.241 2.267 2.285
O -2.352 -0.276 3.338
C 1.546 0.626 1.178
H -2.015 -2.730 -2.942
C -1.948 -1.071 -0.758
O 0.093 0.025 3.624
H -2.819 -1.497 -1.229

Vibrational wavenumbers, cm⁻¹: 58, 68, 84, 114, 142, 160, 190, 203, 209, 259, 270, 290, 295, 314, 344, 366, 387, 447, 471, 489, 504, 526, 545, 598, 609, 646, 697, 737, 777, 825, 836, 837, 891, 916, 937, 971, 974, 979, 992, 1032, 1093, 1109, 1131, 1158, 1165, 1182, 1186, 1195, 1211, 1219, 1223, 1284, 1297, 1308, 1339, 1350, 1366, 1374, 1380, 1387, 1402, 1454, 1458, 1462, 1472, 1477, 1486, 1498, 1506, 1507, 1508, 1518, 1623, 1632, 3022, 3024, 3028, 3034, 3054, 3060, 3086, 3088, 3092, 3100, 3109, 3161, 3165, 3176, 3213, 3231
Zero-point energy: 166.7 kcal/mol
Entropy at 298.15 K (vibrations below 60 cm^-1 counted as 60): 509.4 J/(mol K)
Rotational constants (GHz): 0.716, 0.374, 0.263

## COc1ccc(S(N)(=O)=O)c(OC)c1, C8H11NO4S

25
COc1ccc(S(N)(=O)=O)c(OC)c1 C8H11NO4S
C 0.629 -0.735 0.539
H 1.871 -1.732 -0.873
H -0.751 2.151 -4.502
C -0.742 1.055 -0.314
C -2.091 0.097 2.264
C -0.312 0.280 0.745
C -0.239 0.819 -1.596
H -0.460 0.419 -4.233
H -2.152 -0.984 2.155
H 0.839 1.602 -3.930
H -1.451 1.855 -0.159
H 2.614 -0.359 2.743
H -2.319 0.379 3.287
O -0.726 1.627 -2.566
H -2.783 0.591 1.583
S 1.132 -1.763 1.877
C 0.708 -0.182 -1.809
H 1.048 -0.079 3.304
H 1.113 -0.370 -2.790
O -0.040 -2.356 2.430
C 1.138 -0.951 -0.732
N 1.735 -0.769 3.025
O 2.222 -2.557 1.414
C -0.236 1.427 -3.881
O -0.749 0.534 2.019

Vibrational wavenumbers, cm⁻¹: 59, 88, 91, 116, 146, 155, 164, 210, 236, 268, 292, 295, 314, 346, 384, 427, 461, 482, 525, 546, 564, 592, 646, 665, 726, 734, 763, 827, 880, 885, 938, 976, 1044, 1066, 1105, 1116, 1170, 1181, 1183, 1192, 1208, 1216, 1236, 1266, 1321, 1339, 1414, 1454, 1476, 1493, 1501, 1508, 1514, 1517, 1524, 1597, 1622, 1652, 3029, 3040, 3101, 3125, 3163, 3166, 3208, 3210, 3232, 3512, 3630
Zero-point energy: 121.7 kcal/mol
Entropy at 298.15 K (vibrations below 60 cm^-1 counted as 60): 486.5 J/(mol K)
Rotational constants (GHz): 1.169, 0.407, 0.328